Geometry, computed (isolated molecules, Å, at the energy minimum)

37
C18H14N2OS2
H 0.88 1.62 -3.07
C 1.36 -1.15 2.13
C 1.60 -1.51 -0.29
H 0.68 -5.23 0.12
C 1.71 -1.73 -2.77
H 2.08 -2.48 -3.48
C -0.31 0.04 -2.28
N -2.28 0.13 0.80
H 2.41 -0.90 -2.75
C -1.16 -0.30 -1.22
O -0.06 4.59 0.44
C 1.32 -2.02 0.99
C -1.45 0.60 -0.19
H 0.39 3.23 -1.26
H 1.12 -4.30 -2.13
H 1.40 0.23 3.92
C 1.52 -2.32 -1.41
C 0.99 -3.37 1.13
C -2.61 -1.10 0.54
C -0.05 2.25 -1.24
C 1.38 -0.41 3.08
H 0.77 -3.76 2.11
S -1.97 -1.79 -0.91
C 0.22 1.33 -2.27
H -0.71 5.29 2.82
H -1.83 2.24 1.56
H -3.26 -1.68 1.18
C 1.19 -3.67 -1.25
C 0.93 -4.19 0.01
N -1.22 2.69 0.90
C -1.40 4.56 2.42
H -1.62 3.80 3.17
H -2.33 5.06 2.16
C -0.88 1.89 -0.19
S 0.14 -1.14 -3.51
H 1.86 -0.46 -0.39
C -0.81 3.97 1.16
SMILES: C#Cc1cccc(CSc2ccc(NC(C)=O)c3ncsc23)c1

31
C12H14F3NS
C -1.84 0.57 0.97
H 1.85 0.75 -0.99
H 1.07 -2.43 1.62
H 2.64 1.12 2.00
C -0.62 -1.20 2.20
H 0.63 1.66 0.67
C -0.48 -0.14 1.10
H -1.92 -0.94 -2.11
C 1.94 0.33 1.74
F -1.81 1.58 0.10
C -1.06 -0.33 -2.35
S 1.94 -0.81 3.15
C 0.68 -1.93 2.51
C -0.96 0.27 -3.60
H 2.32 -0.20 0.87
F -2.26 1.07 2.14
H 1.99 1.87 -3.17
H -0.99 -0.73 3.11
H 0.21 1.55 -4.87
H -1.74 0.11 -4.33
C -0.06 -0.15 -1.39
H 0.22 1.44 2.37
C 0.13 1.07 -3.90
N -0.15 -0.84 -0.14
C 1.13 1.26 -2.94
C 0.56 0.92 1.47
F -2.79 -0.28 0.55
C 1.04 0.64 -1.70
H -0.79 -1.62 -0.24
H 0.52 -2.67 3.28
H -1.37 -1.93 1.88
SMILES: FC(F)(F)C1(Nc2ccccc2)CCSCC1

23
C8H11ClO2S
S 0.71 -0.54 3.24
H 0.08 2.61 0.05
H 3.03 -2.72 1.56
C -1.10 1.53 -1.96
C -1.28 0.74 -3.22
C 2.22 -2.08 1.86
Cl -1.82 -0.92 -2.88
H -0.91 2.58 -2.23
H -2.01 1.49 -1.35
C 2.12 -1.51 3.09
C 0.11 1.52 0.05
C 0.22 -0.90 1.63
C -1.01 -0.31 1.04
H -1.87 -0.46 1.69
H 2.80 -1.60 3.92
O -0.93 1.11 0.88
C 1.13 -1.72 1.02
H -2.03 1.19 -3.86
O 0.01 1.01 -1.26
H 1.08 1.16 0.41
H -0.34 0.66 -3.76
H -1.20 -0.79 0.08
H 1.01 -2.05 -0.00
SMILES: ClCCOCOCc1cccs1

28
C11H15OP
C 2.80 0.84 -0.96
H -1.42 2.36 2.61
C -1.20 0.38 1.87
C 1.34 -0.90 0.66
H 0.79 -1.56 1.30
H -2.16 -2.53 -1.20
C 1.48 1.12 -0.64
H 1.02 2.02 -1.02
P -2.00 -0.21 -0.65
C 2.67 -1.17 0.34
H -1.91 -0.29 -3.05
C -1.50 -1.96 -0.55
H -0.85 1.68 0.23
C -0.70 0.62 0.45
C 0.73 0.26 0.17
H -2.83 1.75 1.75
H -1.41 1.29 -2.47
C -1.32 0.22 -2.30
H 3.13 -2.07 0.74
C 3.40 -0.31 -0.47
H -1.62 -2.32 0.47
H 4.43 -0.54 -0.71
H 3.36 1.52 -1.59
H -0.47 -2.12 -0.87
H -0.27 -0.08 -2.41
O -0.96 -0.64 2.48
H -2.47 1.16 3.40
C -2.04 1.48 2.45
SMILES: CC(=O)[C@@H](c1ccccc1)P(C)C

15
C4H8FNO
F 2.70 -1.23 1.36
H -2.08 0.53 -2.92
C 0.97 0.21 0.64
H -2.96 -0.36 -1.85
N -2.33 0.42 -1.94
O -0.06 -0.73 0.75
H -0.47 1.10 -1.24
H 1.43 0.17 -0.35
C -1.20 0.31 -1.11
H -1.79 -1.42 -0.05
H 0.58 1.23 0.80
H 2.72 0.74 1.75
H 1.53 -0.24 2.66
C -1.06 -0.63 -0.17
C 2.00 -0.08 1.69
SMILES: N/C=C/OCCF

15
C4H8FNO
H 0.13 -0.09 2.52
N 0.90 -1.23 -1.80
H 1.03 0.74 -2.56
H 0.39 -1.54 -2.61
C 0.94 0.15 -1.65
H 0.61 -1.71 -0.96
H -2.23 0.30 1.74
C -0.09 0.40 1.57
H -1.62 0.32 0.06
C -1.44 -0.05 1.07
O 0.95 0.03 0.69
H 1.08 1.85 -0.37
H -0.11 1.48 1.72
F -1.49 -1.43 1.03
C 0.97 0.77 -0.47
SMILES: N/C=C\OCCF